**Vibrations, calculated (gas phase, harmonic)**

CC(C)(C)c1c(NN)ccc2cnc(/C=N\O)cc12, C14H18N4O:

Harmonic vibrations (cm^-1): 26, 47, 84, 99, 109, 124, 137, 184, 198, 217, 233, 238, 270, 275, 311, 322, 344, 385, 408, 418, 420, 445, 453, 473, 490, 525, 547, 583, 592, 648, 659, 686, 716, 730, 786, 808, 819, 826, 839, 874, 876, 895, 925, 942, 946, 948, 956, 978, 984, 994, 996, 1033, 1056, 1060, 1156, 1180, 1194, 1211, 1229, 1251, 1261, 1275, 1315, 1328, 1350, 1361, 1380, 1396, 1405, 1408, 1416, 1437, 1489, 1490, 1500, 1507, 1510, 1515, 1522, 1533, 1555, 1573, 1610, 1641, 1643, 1661, 1687, 3022, 3033, 3039, 3088, 3097, 3103, 3136, 3155, 3159, 3170, 3174, 3185, 3244, 3262, 3353, 3471, 3592, 3666
Zero-point energy: 8.423 eV
Entropy at 298.15 K (vibrations below 60 cm^-1 counted as 60): 554.0 J/(mol K)
Rotational constants (GHz): 0.706, 0.233, 0.184

CC(C)(C)c1c(OC(=O)c2ncn(C(F)F)n2)ccnc1S, C13H14F2N4O2S:

Harmonic vibrations (cm^-1): 14, 15, 23, 34, 53, 70, 73, 108, 139, 171, 176, 206, 214, 222, 238, 246, 268, 279, 299, 318, 350, 390, 404, 421, 437, 442, 456, 471, 492, 536, 565, 575, 603, 614, 652, 669, 676, 769, 779, 806, 812, 838, 855, 883, 895, 900, 935, 949, 955, 971, 977, 1010, 1051, 1054, 1060, 1079, 1142, 1147, 1151, 1184, 1199, 1232, 1237, 1241, 1245, 1279, 1283, 1289, 1373, 1385, 1390, 1407, 1409, 1420, 1439, 1458, 1475, 1489, 1491, 1497, 1501, 1511, 1524, 1536, 1548, 1606, 1618, 1820, 2715, 3036, 3037, 3042, 3101, 3105, 3110, 3144, 3151, 3156, 3170, 3188, 3221, 3276
Zero-point energy: 7.283 eV
Entropy at 298.15 K (vibrations below 60 cm^-1 counted as 60): 627.0 J/(mol K)
Rotational constants (GHz): 0.689, 0.111, 0.102

CC(C)(C)c1c(OC(F)(F)F)cc(Br)c(/C=N/O)c1Br, C12H12Br2F3NO2:

Harmonic vibrations (cm^-1): 21, 34, 52, 62, 68, 75, 106, 127, 152, 166, 173, 180, 200, 222, 226, 236, 244, 254, 301, 315, 350, 382, 392, 416, 422, 426, 446, 461, 486, 491, 539, 563, 602, 623, 639, 651, 680, 736, 768, 776, 847, 857, 901, 926, 937, 949, 953, 970, 993, 1009, 1057, 1058, 1138, 1205, 1209, 1227, 1239, 1246, 1257, 1260, 1278, 1292, 1299, 1363, 1405, 1408, 1430, 1440, 1480, 1488, 1497, 1502, 1510, 1526, 1539, 1578, 1613, 1686, 3040, 3042, 3053, 3106, 3109, 3124, 3132, 3164, 3170, 3180, 3234, 3838
Zero-point energy: 6.189 eV
Entropy at 298.15 K (vibrations below 60 cm^-1 counted as 60): 628.0 J/(mol K)
Rotational constants (GHz): 0.248, 0.187, 0.117

CC(C)(C)c1c(OC(F)(F)F)cc(Br)c(/C=N\O)c1Br, C12H12Br2F3NO2:

Harmonic vibrations (cm^-1): 22, 40, 48, 52, 70, 73, 106, 122, 147, 164, 178, 199, 204, 219, 225, 236, 240, 260, 325, 333, 350, 389, 398, 410, 424, 446, 453, 465, 497, 528, 561, 587, 605, 624, 641, 656, 698, 757, 766, 784, 853, 864, 866, 899, 920, 948, 951, 955, 970, 1007, 1056, 1058, 1137, 1203, 1207, 1224, 1239, 1245, 1256, 1261, 1286, 1298, 1326, 1363, 1385, 1405, 1408, 1440, 1465, 1488, 1497, 1502, 1510, 1525, 1539, 1578, 1613, 1696, 3041, 3042, 3053, 3106, 3110, 3124, 3164, 3168, 3182, 3187, 3234, 3839
Zero-point energy: 6.199 eV
Entropy at 298.15 K (vibrations below 60 cm^-1 counted as 60): 625.0 J/(mol K)
Rotational constants (GHz): 0.245, 0.200, 0.124

CC(C)(C)c1c(OC(F)F)ccc(/C=N/O)c1Br, C12H14BrF2NO2:

Harmonic vibrations (cm^-1): 22, 44, 65, 70, 85, 106, 122, 149, 164, 182, 201, 210, 235, 240, 255, 297, 329, 372, 376, 388, 393, 418, 431, 436, 467, 512, 525, 542, 580, 615, 623, 645, 738, 753, 805, 819, 849, 867, 941, 949, 952, 958, 972, 984, 1000, 1055, 1058, 1093, 1102, 1129, 1167, 1177, 1214, 1239, 1241, 1257, 1276, 1281, 1302, 1380, 1387, 1404, 1406, 1426, 1437, 1441, 1488, 1495, 1498, 1502, 1510, 1525, 1538, 1601, 1631, 1669, 3039, 3040, 3050, 3104, 3106, 3122, 3160, 3160, 3170, 3172, 3184, 3215, 3233, 3842
Zero-point energy: 6.708 eV
Entropy at 298.15 K (vibrations below 60 cm^-1 counted as 60): 578.9 J/(mol K)
Rotational constants (GHz): 0.444, 0.250, 0.177

CC(C)(C)c1c(S(N)(=O)=O)nsc1CCOc1nncs1, C11H16N4O3S3:

Harmonic vibrations (cm^-1): 16, 27, 37, 56, 63, 88, 107, 120, 148, 159, 204, 211, 239, 254, 258, 259, 275, 287, 294, 314, 339, 344, 358, 374, 396, 422, 442, 459, 466, 506, 541, 567, 574, 578, 593, 612, 628, 682, 708, 746, 752, 761, 784, 815, 823, 859, 890, 898, 904, 949, 958, 960, 964, 1018, 1052, 1062, 1066, 1070, 1107, 1111, 1173, 1206, 1232, 1245, 1249, 1252, 1275, 1299, 1322, 1337, 1354, 1386, 1401, 1406, 1414, 1416, 1438, 1473, 1482, 1489, 1492, 1502, 1508, 1519, 1528, 1536, 1546, 1547, 1606, 3031, 3041, 3048, 3073, 3082, 3099, 3110, 3117, 3138, 3145, 3147, 3160, 3182, 3246, 3532, 3639
Zero-point energy: 7.685 eV
Entropy at 298.15 K (vibrations below 60 cm^-1 counted as 60): 627.6 J/(mol K)
Rotational constants (GHz): 0.591, 0.109, 0.097